Reaction thermochemistry (calculated, isolated molecules, 298.15 K, ±0.02 eV)

reaction: type | reaction enthalpy (eV) | ΔG (eV)
- COC(=O)NCC(N)=O + water, O = methanol, CO + NC(=O)CNC(=O)O: hydrolysis of the C(=O)-O bond | 0.190 | 0.144
- COC(=O)NCC(N)=O + methane, C = CCNC(=O)OC + formamide, NC=O: exchange of groups with methane | 0.391 | 0.259
- COC(=O)NCC(N)=O + water, O = COC(=O)O + NCC(N)=O: hydrolysis of the C(=O)-N bond | 0.336 | 0.271
- COC(=O)NCC(N)=O + methane, C = acetamide, CC(N)=O + CNC(=O)OC: exchange of groups with methane | 0.227 | 0.031
- CC=CC=CO + hydrogen, [H][H] = CCCC=CO: hydrogenation of the C=C bond | -1.035 | -0.655
- CC=CC=CO + hydrogen bromide, Br = CC(Br)CC=CO: addition of hydrogen bromide to the C=C bond | -0.615 | -0.132
- CC=CC=CO + methane, C = propene, C=CC + CC=CO: exchange of groups with methane | 0.380 | 0.270
- CC=CC=CO + bromine, BrBr = CC(Br)C(Br)C=CO: addition of bromine to the C=C bond | -1.121 | -0.608
- O=C(O)CCCBr = C=CCC(=O)O + hydrogen bromide, Br: loss of hydrogen bromide | 0.809 | 0.325
- O=C(O)CCCBr + methylamine, CN = CNC(=O)CCCBr + water, O: condensation of the acid with methylamine | -0.294 | -0.265
- O=C(O)CCCBr + chlorine, ClCl = O=C(O)C(Cl)CCBr + hydrogen chloride, Cl: chlorination of a saturated carbon | -1.092 | -1.068
- O=C(O)CCCBr + chlorine, ClCl = O=C(O)CCC(Cl)Br + hydrogen chloride, Cl: chlorination of a saturated carbon | -1.151 | -1.122
- CCCC(=O)N=CF + chlorine, ClCl = CC(Cl)CC(=O)N=CF + hydrogen chloride, Cl: chlorination of a saturated carbon | -1.360 | -1.327
- CCCC(=O)N=CF + hydrogen, [H][H] = CCCC(=O)NCF: hydrogenation of the C=N bond | -1.349 | -0.972
- CCCC(=O)N=CF + methane, C = CC(=O)N=CF + propane, CCC: exchange of groups with methane | 0.128 | 0.040
- CCCC(=O)N=CF + chlorine, ClCl = O=C(CCCCl)N=CF + hydrogen chloride, Cl: chlorination of a saturated carbon | -1.256 | -1.225
- C=Cc1cccc(F)n1 + nitric acid, O[N+](=O)[O-] = C=Cc1cc([N+](=O)[O-])cc(F)n1 + water, O: nitration of the aromatic ring with nitric acid | -1.164 | -1.106
- C=Cc1cccc(F)n1 + water, O = CC(O)c1cccc(F)n1: addition of water to the C=C bond | -0.457 | 0.032
- C=Cc1cccc(F)n1 + water, O = OCCc1cccc(F)n1: addition of water to the C=C bond | -0.367 | 0.130
- C=Cc1cccc(F)n1 + hydrogen bromide, Br = CC(Br)c1cccc(F)n1: addition of hydrogen bromide to the C=C bond | -0.670 | -0.206
- CS(=O)(=O)OCCl + water, O = CS(=O)(=O)OCO + hydrogen chloride, Cl: exchange of chlorine for hydroxyl | -0.228 | -0.160
- CS(=O)(=O)OCCl + chlorine, ClCl = O=S(=O)(CCl)OCCl + hydrogen chloride, Cl: chlorination of a saturated carbon | -0.980 | -0.935
- CS(=O)(=O)OCCl + ammonia, N = NCCl + CS(=O)(=O)O: exchange of methylsulfonyloxy for amino | -0.346 | -0.377
- CS(=O)(=O)OCCl + water, O = CS(=O)(=O)O + OCCl: hydrolysis of the sulfonate or sulfate | -0.091 | -0.127
- CSC1(CO)CC1 + methane, C = methanol, CO + CSC1(C)CC1: exchange of groups with methane | 0.319 | 0.226
- CSC1(CO)CC1 = CSC1(C=O)CC1 + hydrogen, [H][H]: loss of hydrogen from the alcohol | 0.707 | 0.319
- CSC1(CO)CC1 + hydrogen, [H][H] = CCC(CO)SC: opening of the three-membered ring with hydrogen | -1.500 | -1.158
- CSC1(CO)CC1 + chlorine, ClCl = CSC1(CO)CC1Cl + hydrogen chloride, Cl: chlorination of a saturated carbon | -1.172 | -1.143
- CCCC=CCC1CC1 + hydrogen, [H][H] = CCCC=CCCCC: opening of the three-membered ring with hydrogen | -1.566 | -1.230
- CCCC=CCC1CC1 + hydrogen chloride, Cl = CCCCC(Cl)CC1CC1: addition of hydrogen chloride to the C=C bond | -0.695 | -0.207
- CCCC=CCC1CC1 + methane, C = C=CCCC + ethylcyclopropane, CCC1CC1: exchange of groups with methane | 0.213 | 0.131
- CCCC=CCC1CC1 + hydrogen bromide, Br = CCCC(Br)CCC1CC1: addition of hydrogen bromide to the C=C bond | -0.801 | -0.299